**Enthalpies of homolysis of CC(Cc1cncnn1)S(=O)(=O)Nc1ccc2nonc2c1, computed (gas phase, 298.15 K, machine-learned potential, ±0.7 kcal/mol)**

| bond | radicals formed | enthalpy of homolysis (kcal/mol) |
| --- | --- | --- |
| C-C | methyl radical ([CH3]) + O=S(=O)([CH]Cc1cncnn1)Nc1ccc2nonc2c1 | 89.7 |
| C-C | C[CH]S(=O)(=O)Nc1ccc2nonc2c1 + [CH2]c1cncnn1 | 81.3 |
| C-C | [CH2]C(C)S(=O)(=O)Nc1ccc2nonc2c1 + [c]1cncnn1 | 103.2 |
| C-S | C[CH]Cc1cncnn1 + O=[S](=O)Nc1ccc2nonc2c1 | 77.1 |
| N-S | CC(Cc1cncnn1)[S](=O)=O + [NH]c1ccc2nonc2c1 | 60.6 |
| C-N | CC(Cc1cncnn1)S([NH])(=O)=O + [c]1ccc2nonc2c1 | 105.7 |
| C-H | [CH2]C(Cc1cncnn1)S(=O)(=O)Nc1ccc2nonc2c1 + hydrogen atom ([H]) | 101.5 |
| C-H | C[C](Cc1cncnn1)S(=O)(=O)Nc1ccc2nonc2c1 + hydrogen atom ([H]) | 95.2 |
| C-H | CC([CH]c1cncnn1)S(=O)(=O)Nc1ccc2nonc2c1 + hydrogen atom ([H]) | 87.2 |
| C-H | CC(Cc1[c]ncnn1)S(=O)(=O)Nc1ccc2nonc2c1 + hydrogen atom ([H]) | 104.6 |
| C-H | CC(Cc1cn[c]nn1)S(=O)(=O)Nc1ccc2nonc2c1 + hydrogen atom ([H]) | 110.9 |
| N-H | CC(Cc1cncnn1)S(=O)(=O)[N]c1ccc2nonc2c1 + hydrogen atom ([H]) | 89.6 |
| C-H | CC(Cc1cncnn1)S(=O)(=O)Nc1[c]cc2nonc2c1 + hydrogen atom ([H]) | 114.2 |
| C-H | CC(Cc1cncnn1)S(=O)(=O)Nc1c[c]c2nonc2c1 + hydrogen atom ([H]) | 115.4 |
| C-H | CC(Cc1cncnn1)S(=O)(=O)Nc1[c]c2nonc2cc1 + hydrogen atom ([H]) | 116.2 |